Bond dissociation enthalpies (calculated, isolated molecules, 298.15 K, from a machine-learned potential, ±0.5 kcal/mol):

**O=C(CO)NC[N+](=O)[O-]**

bond,radicals formed,bond dissociation enthalpy (kcal/mol)
C-N,[CH2]NC(=O)CO + O=[N+][O-],55.0
C-H,O=C([CH]O)NC[N+](=O)[O-] + hydrogen atom ([H]),84.4
C-C,O=[C]NC[N+](=O)[O-] + [CH2]O,88.0
C-H,O=C(CO)N[CH][N+](=O)[O-] + hydrogen atom ([H]),88.9
C-O,[CH2]C(=O)NC[N+](=O)[O-] + hydroxyl radical ([OH]),91.2
C-N,[NH]C(=O)CO + [CH2][N+](=O)[O-],97.1
C-N,O=[C]CO + [NH]C[N+](=O)[O-],97.6
O-H,[O]CC(=O)NC[N+](=O)[O-] + hydrogen atom ([H]),105.7
N-H,O=C(CO)[N]C[N+](=O)[O-] + hydrogen atom ([H]),111.6

**OCCC=NCCO**

bond,radicals formed,bond dissociation enthalpy (kcal/mol)
C-C,[CH2]N=CCCO + [CH2]O,77.0
C-C,[CH2]O + [CH2]C=NCCO,78.0
C-N,[N]=CCCO + [CH2]CO,78.3
C-H,OC[CH]N=CCCO + hydrogen atom ([H]),89.0
C-H,OC[CH]C=NCCO + hydrogen atom ([H]),89.5
C-C,[CH2]CO + [CH]=NCCO,93.6
C-H,O[CH]CC=NCCO + hydrogen atom ([H]),94.2
C-O,[CH2]CN=CCCO + hydroxyl radical ([OH]),95.9
C-H,O[CH]CN=CCCO + hydrogen atom ([H]),96.8
C-O,hydroxyl radical ([OH]) + [CH2]CC=NCCO,96.9
C-H,OCC[C]=NCCO + hydrogen atom ([H]),97.8
O-H,[O]CCN=CCCO + hydrogen atom ([H]),106.1
O-H,[O]CCC=NCCO + hydrogen atom ([H]),108.1

**CN(C)c1c[nH]c(C2CC2)n1**

bond,radicals formed,bond dissociation enthalpy (kcal/mol)
C-N,methyl radical ([CH3]) + C[N]c1c[nH]c(C2CC2)n1,67.2
N-H,CN(C)C1=C[N]C(C2CC2)=N1 + hydrogen atom ([H]),77.0
C-H,[CH2]N(C)c1c[nH]c(C2CC2)n1 + hydrogen atom ([H]),91.4
C-H,CN(C)c1c[nH]c([C]2CC2)n1 + hydrogen atom ([H]),98.4
C-N,C[N]C + [c]1c[nH]c(C2CC2)n1,101.4
C-H,CN(C)c1[c][nH]c(C2CC2)n1 + hydrogen atom ([H]),107.7
C-H,CN(C)c1c[nH]c(C2[CH]C2)n1 + hydrogen atom ([H]),108.7
C-C,CN(C)c1c[nH][c]n1 + [CH]1CC1,119.6